# Computed vibrations of N#C[C@H](CB(O)O)c1ccccc1, C9H10BNO2 (isolated molecules, harmonic)

Frequencies (harmonic, cm-1): 25, 42, 68, 112, 137, 160, 203, 302, 322, 370, 408, 427, 447, 504, 524, 598, 620, 628, 658, 689, 709, 741, 772, 813, 857, 876, 932, 947, 988, 1009, 1019, 1026, 1044, 1052, 1062, 1107, 1174, 1183, 1195, 1206, 1227, 1296, 1314, 1351, 1377, 1407, 1441, 1463, 1490, 1534, 1635, 1654, 2282, 3034, 3061, 3104, 3170, 3183, 3191, 3200, 3211, 3828, 3848
Zero-point energy: 113.3 kcal/mol
Entropy at 298.15 K (vibrations below 60 cm^-1 counted as 60): 454.4 J/(mol K)
Rotational constants (GHz): 1.138, 0.601, 0.521